Electron affinities of radicals (calculated, gas phase, 298.15 K, from a machine-learned potential, ±2 kJ/mol)

| radical | anion | electron affinity (kJ/mol) |
| --- | --- | --- |
| [CH2]C(=O)NCOCCF | [CH2-]C(=O)NCOCCF | 182 |
| [CH2]C(=O)OC(C)OC | [CH2-]C(=O)OC(C)OC | 190 |
| [CH2]C(=O)OC(S)C=C | C=CC(S)OC([CH2-])=O | 208 |
| C=CC1=NC(CC)=C[N]1 | C=Cc1nc(CC)c[n-]1 | 233 |
| C=CC([S])OC(C)=O | C=CC([S-])OC(C)=O | 248 |
| O=S(=O)(O)[CH]c1ccncc1 | O=S(=O)(O)[CH-]c1ccncc1 | 278 |
| CC(=O)[N]COCCF | CC(=O)[N-]COCCF | 296 |
| O=C(O)[CH]C(=O)O[SiH3] | O=C(O)[CH-]C(=O)O[SiH3] | 335 |
| [O]C(=O)CC(=O)O[SiH3] | O=C([O-])CC(=O)O[SiH3] | 382 |
| [O]S(=O)(=O)Cc1ccncc1 | O=S(=O)([O-])Cc1ccncc1 | 468 |